Calculated geometry of [SiH3]/C=C\[C@H]1C[C@@H]1C1CC1, C8H14Si (isolated molecules, Å, at the energy minimum):

23
C8H14Si
H -2.99 0.07 1.28
C 2.11 0.30 -2.07
C -2.63 -0.87 1.68
H 2.06 2.49 -0.36
C 1.55 -0.63 -1.28
H -1.12 -1.08 -1.07
C -1.33 -0.82 2.44
H -3.39 -1.55 2.02
H 2.68 -0.06 -2.91
H -0.47 1.26 0.85
C -1.38 -1.43 1.07
H 0.89 2.77 -2.44
H -1.21 -1.50 3.27
H 1.19 -0.58 0.87
Si 2.07 2.14 -1.80
H -0.49 1.27 -0.97
C 0.71 -0.39 -0.08
H 1.72 -1.68 -1.52
H 3.28 2.72 -2.42
C -0.75 -0.75 -0.10
H -0.86 0.14 2.57
C -0.33 0.69 -0.06
H -1.32 -2.51 1.04

Rotational constants (GHz): 3.746, 0.600, 0.558